Computed bond dissociation enthalpy by substituent (isolated molecules, 298.15 K, from a machine-learned potential, ±0.5 kcal/mol)

| substituent | molecule | product | bond dissociation enthalpy (kcal/mol) |
| --- | --- | --- | --- |
| formyl | O=CC(=O)CCC(=O)C(=O)O | [CH2]C(=O)C=O + [CH2]C(=O)C(=O)O | 76.3 |
| acetoxy | CC(=O)OC(=O)CCC(=O)C(=O)O | [CH2]C(=O)OC(C)=O + [CH2]C(=O)C(=O)O | 78.8 |
| carboxy | O=C(O)C(=O)CCC(=O)C(=O)O | [CH2]C(=O)C(=O)O + [CH2]C(=O)C(=O)O | 74.3 |
| 4-chlorophenyl | O=C(O)C(=O)CCC(=O)c1ccc(Cl)cc1 | [CH2]C(=O)C(=O)O + [CH2]C(=O)c1ccc(Cl)cc1 | 78.6 |
| hydroxy | O=C(O)CCC(=O)C(=O)O | [CH2]C(=O)O + [CH2]C(=O)C(=O)O | 79.8 |
| methyl | CC(=O)CCC(=O)C(=O)O | [CH2]C(C)=O + [CH2]C(=O)C(=O)O | 78.6 |
| isopropenyl | C=C(C)C(=O)CCC(=O)C(=O)O | [CH2]C(=O)C(=C)C + [CH2]C(=O)C(=O)O | 78.9 |
| methylsulfonyl | CS(=O)(=O)C(=O)CCC(=O)C(=O)O | [CH2]C(=O)S(C)(=O)=O + [CH2]C(=O)C(=O)O | 77.3 |

| substituent | molecule | product | bond dissociation enthalpy (kcal/mol) |
| --- | --- | --- | --- |
| isopropyl | CC#Cc1cccc(CC(C)C)c1 | CC#Cc1c[c]cc(CC(C)C)c1 + [H] | 112.5 |
| 4-chlorophenyl | CC#Cc1cccc(Cc2ccc(Cl)cc2)c1 | CC#Cc1c[c]cc(Cc2ccc(Cl)cc2)c1 + [H] | 112.7 |
| propynyl | CC#CCc1cccc(C#CC)c1 | CC#CCc1c[c]cc(C#CC)c1 + [H] | 112.7 |
| carbamoyl | CC#Cc1cccc(CC(N)=O)c1 | CC#Cc1c[c]cc(CC(N)=O)c1 + [H] | 112.9 |
| chloro | CC#Cc1cccc(CCl)c1 | CC#Cc1c[c]cc(CCl)c1 + [H] | 112.9 |
| H | CC#Cc1cccc(C)c1 | CC#Cc1c[c]cc(C)c1 + [H] | 112.6 |
| 4-pyridyl | CC#Cc1cccc(Cc2ccncc2)c1 | CC#Cc1c[c]cc(Cc2ccncc2)c1 + [H] | 112.7 |

| substituent | molecule | product | bond dissociation enthalpy (kcal/mol) |
| --- | --- | --- | --- |
| aminomethyl | C#CCC(N)CCN | C#CCC([NH])CCN + [H] | 101.0 |
| carbamoyl | C#CCC(N)CC(N)=O | C#CCC([NH])CC(N)=O + [H] | 101.2 |
| acetamido | C#CCC(N)CNC(C)=O | C#CCC([NH])CNC(C)=O + [H] | 100.7 |
| formyl | C#CCC(N)CC=O | C#CCC([NH])CC=O + [H] | 101.3 |
| methylsulfonyl | C#CCC(N)CS(C)(=O)=O | C#CCC([NH])CS(C)(=O)=O + [H] | 101.6 |
| mercapto | C#CCC(N)CS | C#CCC([NH])CS + [H] | 100.9 |
| vinyl | C#CCC(N)CC=C | C#CCC([NH])CC=C + [H] | 101.8 |
| bromo | C#CCC(N)CBr | C#CCC([NH])CBr + [H] | 101.6 |